## Geometry and vibrations of CS(=O)(=O)C[C@H](C(=O)O)[N+](=O)[O-], C4H7NO6S (calculated, isolated molecules, Å, at the energy minimum)

19
C4H7NO6S
N 1.14 -0.57 1.26
C -2.37 0.49 1.18
O 2.14 -0.28 1.88
H 1.52 0.91 -0.14
C 1.09 -0.08 -0.16
O 0.20 -1.23 1.67
O -2.15 1.75 -1.07
C 1.97 -1.01 -0.98
H 2.75 -1.10 -2.68
H -0.83 -1.00 -0.59
O -0.43 2.15 0.68
S -1.32 1.27 -0.01
H -2.97 1.30 1.58
O 2.20 -0.47 -2.18
C -0.32 -0.05 -0.71
H -0.27 0.20 -1.77
O 2.38 -2.08 -0.61
H -1.76 0.03 1.96
H -2.99 -0.24 0.68

Vibrational wavenumbers, cm⁻¹: 16, 33, 64, 102, 122, 160, 208, 222, 242, 299, 321, 357, 387, 475, 503, 536, 590, 594, 652, 691, 737, 766, 797, 869, 947, 978, 988, 1005, 1107, 1165, 1176, 1206, 1249, 1316, 1360, 1360, 1381, 1392, 1414, 1443, 1458, 1466, 1634, 1843, 3067, 3087, 3135, 3155, 3170, 3194, 3767
Zero-point energy: 348.1 kJ/mol
Entropy at 298.15 K (vibrations below 60 cm^-1 counted as 60): 464.5 J/(mol K)
Rotational constants (GHz): 1.338, 0.602, 0.492